Effects of one substituent (calculated, gas phase, 298.15 K, from a machine-learned potential, ±2 kJ/mol):

Bond dissociation enthalpy

substituent      molecule                              product                                  bond dissociation enthalpy (kJ/mol)
dimethylamino    COC(=O)c1cccc(C(=O)NCN(C)C)c1         COC(=O)c1c[c]ccc1 + CN(C)CN[C]=O         421.9
methoxy          COCNC(=O)c1cccc(C(=O)OC)c1            COCN[C]=O + COC(=O)c1c[c]ccc1            423.8
cyclopropyl      COC(=O)c1cccc(C(=O)NCC2CC2)c1         COC(=O)c1c[c]ccc1 + O=[C]NCC1CC1         424.5
aminomethyl      COC(=O)c1cccc(C(=O)NCCN)c1            COC(=O)c1c[c]ccc1 + NCCN[C]=O            424.6
ethyl            CCCNC(=O)c1cccc(C(=O)OC)c1            CCCN[C]=O + COC(=O)c1c[c]ccc1            424.9
amino            COC(=O)c1cccc(C(=O)NCN)c1             COC(=O)c1c[c]ccc1 + NCN[C]=O             425.2
tert-butyl       COC(=O)c1cccc(C(=O)NCC(C)(C)C)c1      COC(=O)c1c[c]ccc1 + CC(C)(C)CN[C]=O      425.4
isopropyl        COC(=O)c1cccc(C(=O)NCC(C)C)c1         COC(=O)c1c[c]ccc1 + CC(C)CN[C]=O         425.6
methylthio       COC(=O)c1cccc(C(=O)NCSC)c1            COC(=O)c1c[c]ccc1 + CSCN[C]=O            426.0
carboxy          COC(=O)c1cccc(C(=O)NCC(=O)O)c1        COC(=O)c1c[c]ccc1 + O=[C]NCC(=O)O        427.0
acetoxy          COC(=O)c1cccc(C(=O)NCOC(C)=O)c1       COC(=O)c1c[c]ccc1 + CC(=O)OCN[C]=O       427.2
methoxycarbonyl  COC(=O)CNC(=O)c1cccc(C(=O)OC)c1       COC(=O)CN[C]=O + COC(=O)c1c[c]ccc1       428.0
acetyl           COC(=O)c1cccc(C(=O)NCC(C)=O)c1        COC(=O)c1c[c]ccc1 + CC(=O)CN[C]=O        428.0
hydroxymethyl    COC(=O)c1cccc(C(=O)NCCO)c1            COC(=O)c1c[c]ccc1 + O=[C]NCCO            428.9
acetamido        COC(=O)c1cccc(C(=O)NCNC(C)=O)c1       COC(=O)c1c[c]ccc1 + CC(=O)NCN[C]=O       429.4
trifluoromethyl  COC(=O)c1cccc(C(=O)NCC(F)(F)F)c1      COC(=O)c1c[c]ccc1 + O=[C]NCC(F)(F)F      429.6
carbamoyl        COC(=O)c1cccc(C(=O)NCC(N)=O)c1        COC(=O)c1c[c]ccc1 + NC(=O)CN[C]=O        429.9
mercapto         COC(=O)c1cccc(C(=O)NCS)c1             COC(=O)c1c[c]ccc1 + O=[C]NCS             430.5
cyano            COC(=O)c1cccc(C(=O)NCC#N)c1           COC(=O)c1c[c]ccc1 + N#CCN[C]=O           430.6
nitro            COC(=O)c1cccc(C(=O)NC[N+](=O)[O-])c1  COC(=O)c1c[c]ccc1 + O=[C]NC[N+](=O)[O-]  436.2

substituent      molecule                      product                               bond dissociation enthalpy (kJ/mol)
carbamoyl        CCC1CCN(C(N)=O)C(=O)C1        CC[C]1CCN(C(N)=O)C(=O)C1 + [H]        401.4
acetyl           CCC1CCN(C(C)=O)C(=O)C1        CC[C]1CCN(C(C)=O)C(=O)C1 + [H]        402.4
methylsulfonyl   CCC1CCN(S(C)(=O)=O)C(=O)C1    CC[C]1CCN(S(C)(=O)=O)C(=O)C1 + [H]    403.8
formyl           CCC1CCN(C=O)C(=O)C1           CC[C]1CCN(C=O)C(=O)C1 + [H]           404.3
isopropyl        CCC1CCN(C(C)C)C(=O)C1         CC[C]1CCN(C(C)C)C(=O)C1 + [H]         405.2
trifluoromethyl  CCC1CCN(C(F)(F)F)C(=O)C1      CC[C]1CCN(C(F)(F)F)C(=O)C1 + [H]      407.0
cyano            CCC1CCN(C#N)C(=O)C1           CC[C]1CCN(C#N)C(=O)C1 + [H]           407.3
H                CCC1CCNC(=O)C1                CC[C]1CCNC(=O)C1 + [H]                407.6
ethyl            CCC1CCN(CC)C(=O)C1            CC[C]1CCN(CC)C(=O)C1 + [H]            407.7
aminomethyl      CCC1CCN(CN)C(=O)C1            CC[C]1CCN(CN)C(=O)C1 + [H]            407.8
amino            CCC1CCN(N)C(=O)C1             CC[C]1CCN(N)C(=O)C1 + [H]             408.2
acetamido        CCC1CCN(NC(C)=O)C(=O)C1       CC[C]1CCN(NC(C)=O)C(=O)C1 + [H]       408.4
hydroxy          CCC1CCN(O)C(=O)C1             CC[C]1CCN(O)C(=O)C1 + [H]             408.5
benzyl           CCC1CCN(Cc2ccccc2)C(=O)C1     CC[C]1CCN(Cc2ccccc2)C(=O)C1 + [H]     408.5
hydroxymethyl    CCC1CCN(CO)C(=O)C1            CC[C]1CCN(CO)C(=O)C1 + [H]            408.8
mercapto         CCC1CCN(S)C(=O)C1             CC[C]1CCN(S)C(=O)C1 + [H]             408.9
fluoro           CCC1CCN(F)C(=O)C1             CC[C]1CCN(F)C(=O)C1 + [H]             409.2
nitro            CCC1CCN([N+](=O)[O-])C(=O)C1  CC[C]1CCN([N+](=O)[O-])C(=O)C1 + [H]  409.3
dimethylamino    CCC1CCN(N(C)C)C(=O)C1         CC[C]1CCN(N(C)C)C(=O)C1 + [H]         409.3
vinyl            C=CN1CCC(CC)CC1=O             C=CN1CC[C](CC)CC1=O + [H]             409.4

Deprotonation enthalpy

substituent      molecule                 product                      deprotonation enthalpy (kJ/mol)
nitro            O=C(NCCl)NC[N+](=O)[O-]  O=C(N[CH-][N+](=O)[O-])NCCl  1411.7
formyl           O=CCNC(=O)NCCl           O=C[CH-]NC(=O)NCCl           1421.1
acetyl           CC(=O)CNC(=O)NCCl        CC(=O)[CH-]NC(=O)NCCl        1435.8
cyano            N#CCNC(=O)NCCl           N#C[CH-]NC(=O)NCCl           1456.3
methylsulfonyl   CS(=O)(=O)CNC(=O)NCCl    CS(=O)(=O)[CH-]NC(=O)NCCl    1458.9
carboxy          O=C(O)CNC(=O)NCCl        O=C(O)[CH-]NC(=O)NCCl        1468.6
methoxycarbonyl  COC(=O)CNC(=O)NCCl       COC(=O)[CH-]NC(=O)NCCl       1468.7
carbamoyl        NC(=O)CNC(=O)NCCl        NC(=O)[CH-]NC(=O)NCCl        1485.2